Computed proton affinities (gas phase, 298.15 K, ±2 kJ/mol):

O=C(Cc1ccccc1)CP(=O)(O)O

ion formed	atom	proton affinity (kJ/mol)
O=C(Cc1ccccc1)CP(O)(O)=[OH+]	O	886

NCc1cocc1F

ion formed	atom	proton affinity (kJ/mol)
[NH3+]Cc1cocc1F	N	907

C#CCN(C(=O)O)C(C)(C)C

ion formed	atom	proton affinity (kJ/mol)
C#CCN(C(O)=[OH+])C(C)(C)C	O	877